Reaction energies (computed, isolated molecules, 298.15 K, ±3 kJ/mol):

| reaction | heat of reaction (kJ/mol) | ΔG (kJ/mol) |
| --- | --- | --- |
| CC(=O)C(C)(C)CC1CC1 + C (methane) ⇌ CC (ethane) + CC(=O)C(C)CC1CC1 | 15 | 8 |
| O=C(NC(Cl)c1ccccc1)c1ccccc1 + ClCl (chlorine) ⇌ O=C(NC(Cl)(Cl)c1ccccc1)c1ccccc1 + Cl (hydrogen chloride) | -94 | -88 |
| CC(=O)Nc1cnc(C(=O)O)nc1 + CN (methylamine) ⇌ CNC(=O)c1ncc(NC(C)=O)cn1 + O (water) | -40 | -39 |
| CC(=O)NC1CCN(C(F)(F)F)C(=O)C1 + ClCl (chlorine) ⇌ CC(=O)NC1CC(=O)N(C(F)(F)F)CC1Cl + Cl (hydrogen chloride) | -124 | -121 |
| C#CC1CCN(S(C)(=O)=O)C1 + ClCl (chlorine) ⇌ C#CC1CC(Cl)N(S(C)(=O)=O)C1 + Cl (hydrogen chloride) | -141 | -138 |
| C=CCCCCC1CC1 + Cl (hydrogen chloride) ⇌ CC(Cl)CCCCC1CC1 | -74 | -27 |
| C=CC(NC=Cc1ccc([N+](=O)[O-])cc1)C(N)=O + Cl (hydrogen chloride) ⇌ C=CC(NC(Cl)Cc1ccc([N+](=O)[O-])cc1)C(N)=O | -51 | -3 |
| CNC1COC(C(C)(C)C)N1 + C (methane) ⇌ CC (ethane) + CNC1COC(C(C)C)N1 | 21 | 16 |
| ClCCCC1CC1 ⇌ C=CCC1CC1 (allylcyclopropane) + Cl (hydrogen chloride) | 64 | 18 |
| C=CCOCC=CB(O)O + Cl (hydrogen chloride) ⇌ CC(Cl)COCC=CB(O)O | -71 | -30 |
| CCCCCCCC=O + CO (methanol) ⇌ CCCCCCCC(O)OC | -43 | 11 |
| O=Cc1nnsn1 + C#N (hydrogen cyanide) ⇌ N#CC(O)c1nnsn1 | -55 | -10 |